Computed reaction energies (isolated molecules, 298.15 K, machine-learned potential, ±3 kJ/mol)

reaction	ΔH (kJ/mol)
[N-]=[N+]=Cc1ncccc1O + nitric acid, O[N+](=O)[O-] -> [N-]=[N+]=Cc1nccc([N+](=O)[O-])c1O + water, O	-134
[N-]=[N+]=Cc1ncccc1O + nitric acid, O[N+](=O)[O-] -> [N-]=[N+]=Cc1ncc([N+](=O)[O-])cc1O + water, O	-124
2-azidocarbonylpyridine, [N-]=[N+]=NC(=O)c1ccccn1 + hydrogen, [H][H] -> 2-carbamoylpyridine, NC(=O)c1ccccn1 + nitrogen, N#N	-371
2-azidocarbonylpyridine, [N-]=[N+]=NC(=O)c1ccccn1 -> O=C=Nc1ccccn1 + nitrogen, N#N	-255
[N-]=[N+]=NC(=O)c1ncccc1Br + chlorine, ClCl -> [N-]=[N+]=NC(=O)c1nccc(Cl)c1Br + hydrogen chloride, Cl	-112
[N-]=[N+]=NC(=O)c1ncccc1Br + nitric acid, O[N+](=O)[O-] -> [N-]=[N+]=NC(=O)c1nccc([N+](=O)[O-])c1Br + water, O	-85
[N-]=[N+]=NC(=O)c1ncccc1O + nitric acid, O[N+](=O)[O-] -> [N-]=[N+]=NC(=O)c1nc([N+](=O)[O-])ccc1O + water, O	-117
[N-]=[N+]=NC(=O)c1ncccc1O + acetylene, C#C -> O=C(c1ncccc1O)n1ccnn1	-230
2-azidopyridine, [N-]=[N+]=Nc1ccccn1 + chlorine, ClCl -> [N-]=[N+]=Nc1cc(Cl)ccn1 + hydrogen chloride, Cl	-121
2-azidopyridine, [N-]=[N+]=Nc1ccccn1 + nitric acid, O[N+](=O)[O-] -> [N-]=[N+]=Nc1ncccc1[N+](=O)[O-] + water, O	-94
[N-]=[N+]=Nc1ncccc1Cc1ccccc1 + chlorine, ClCl -> [N-]=[N+]=Nc1ncccc1Cc1cccc(Cl)c1 + hydrogen chloride, Cl	-123
[N-]=[N+]=Nc1ncccc1Cc1ccccc1 + chlorine, ClCl -> [N-]=[N+]=Nc1nc(Cl)ccc1Cc1ccccc1 + hydrogen chloride, Cl	-127